## Calculated isomers of C8H9NS (gas phase, 298.15 K, from a machine-learned potential, ±0.02 eV)

{"isomer": "Nc1ccc2c(c1)CCS2", "relative_enthalpy_ev": 0.000}
{"isomer": "c1cnc2c(c1)SCCC2", "relative_enthalpy_ev": 0.189}
{"isomer": "c1cnc2c(c1)CCSC2", "relative_enthalpy_ev": 0.240}
{"isomer": "c1cc2c(cn1)SCCC2", "relative_enthalpy_ev": 0.258}
{"isomer": "c1cc2c(cn1)CSCC2", "relative_enthalpy_ev": 0.298}